# Bond dissociation enthalpy by substituent (calculated, gas phase, 298.15 K, machine-learned potential, ±2 kJ/mol)

substituent	molecule	product	bond dissociation enthalpy (kJ/mol)
hydroxymethyl	OCc1cnc(S)nc1	OCc1[c]nc(S)nc1 + [H]	446
chloro	Sc1ncc(Cl)cn1	Sc1n[c]c(Cl)cn1 + [H]	453
benzyl	Sc1ncc(Cc2ccccc2)cn1	Sc1n[c]c(Cc2ccccc2)cn1 + [H]	445
methoxycarbonyl	COC(=O)c1cnc(S)nc1	COC(=O)c1[c]nc(S)nc1 + [H]	452
aminomethyl	NCc1cnc(S)nc1	NCc1[c]nc(S)nc1 + [H]	446
hydroxy	Oc1cnc(S)nc1	Oc1[c]nc(S)nc1 + [H]	443
acetyl	CC(=O)c1cnc(S)nc1	CC(=O)c1[c]nc(S)nc1 + [H]	444
bromo	Sc1ncc(Br)cn1	Sc1n[c]c(Br)cn1 + [H]	452

substituent	molecule	product	bond dissociation enthalpy (kJ/mol)
2-thienyl	O=C(Nc1ccco1)Nc1cccs1	O=C([N]c1cccs1)Nc1ccco1 + [H]	327
carboxy	O=C(O)NC(=O)Nc1ccco1	O=C(O)[N]C(=O)Nc1ccco1 + [H]	447
cyclopropyl	O=C(Nc1ccco1)NC1CC1	O=C([N]C1CC1)Nc1ccco1 + [H]	397
mercapto	O=C(NS)Nc1ccco1	O=C([N]S)Nc1ccco1 + [H]	351
propargyl	C#CCNC(=O)Nc1ccco1	C#CC[N]C(=O)Nc1ccco1 + [H]	430
hydroxy	O=C(NO)Nc1ccco1	O=C([N]O)Nc1ccco1 + [H]	338
phenyl	O=C(Nc1ccccc1)Nc1ccco1	O=C([N]c1ccccc1)Nc1ccco1 + [H]	384
methylsulfonyl	CS(=O)(=O)NC(=O)Nc1ccco1	CS(=O)(=O)[N]C(=O)Nc1ccco1 + [H]	415